## Computed bond dissociation enthalpies (isolated molecules, 298.15 K, machine-learned potential, ±2 kJ/mol)

### O=CCC(=O)C=CC[N+](=O)[O-]

bond	radicals formed	bond dissociation enthalpy (kJ/mol)
C-N	[CH2]C=CC(=O)CC=O + O=[N+][O-]	172.9
C-C	[CH]=O + [CH2]C(=O)C=CC[N+](=O)[O-]	315.4
C-C	[CH2]C=O + O=[C]C=CC[N+](=O)[O-]	317.7
C-H	O=CCC(=O)C=C[CH][N+](=O)[O-] + [H]	348.4
C-H	O=[C]CC(=O)C=CC[N+](=O)[O-] + [H]	375.1
C-H	O=C[CH]C(=O)C=CC[N+](=O)[O-] + [H]	377.9
C-C	O=[C]CC=O + [CH]=CC[N+](=O)[O-]	403.3
C-C	[CH]=CC(=O)CC=O + [CH2][N+](=O)[O-]	416.7
C-H	O=CCC(=O)C=[C]C[N+](=O)[O-] + [H]	463.8
C-H	O=CCC(=O)[C]=CC[N+](=O)[O-] + [H]	470.5

### CC(C)CC(C)CC=O

bond	radicals formed	bond dissociation enthalpy (kJ/mol)
C-C	C[CH]CC(C)C + [CH2]C=O	337.5
C-C	[CH2]C(C)CC(C)C + [CH]=O	350.9
C-C	C[CH]C + [CH2]C(C)CC=O	364.6
C-C	[CH2]C(C)C + C[CH]CC=O	365.1
C-C	[CH3] + C[CH]CC(C)CC=O	367.2
C-C	CC(C)C[CH]CC=O + [CH3]	367.9
C-H	CC(C)CC(C)C[C]=O + [H]	371.9
C-H	CC(C)CC(C)[CH]C=O + [H]	378.9
C-H	C[C](CC=O)CC(C)C + [H]	403.8
C-H	C[C](C)CC(C)CC=O + [H]	405.4
C-H	CC(C)[CH]C(C)CC=O + [H]	415.5
C-H	[CH2]C(CC=O)CC(C)C + [H]	425.1
C-H	[CH2]C(C)CC(C)CC=O + [H]	427.8

### CC(=O)Oc1ccc(F)s1

bond	radicals formed	bond dissociation enthalpy (kJ/mol)
C-O	C[C]=O + [O]c1ccc(F)s1	239.0
C-C	[CH3] + O=[C]Oc1ccc(F)s1	392.6
C-H	[CH2]C(=O)Oc1ccc(F)s1 + [H]	410.7
C-O	CC([O])=O + Fc1cc[c]s1	415.3
C-H	CC(=O)Oc1[c]cc(F)s1 + [H]	485.8
C-H	CC(=O)Oc1c[c]c(F)s1 + [H]	491.8
C-F	CC(=O)Oc1cc[c]s1 + [F]	515.5

### CN(C)OC(=O)CC(=O)O

bond	radicals formed	bond dissociation enthalpy (kJ/mol)
N-O	C[N]C + [O]C(=O)CC(=O)O	237.4
C-O	CN(C)[O] + O=[C]CC(=O)O	281.8
C-N	[CH3] + C[N]OC(=O)CC(=O)O	300.6
C-C	CN(C)O[C]=O + [CH2]C(=O)O	356.7
C-C	[CH2]C(=O)ON(C)C + O=[C]O	364.9
C-H	CN(C)OC(=O)[CH]C(=O)O + [H]	389.5
C-H	[CH2]N(C)OC(=O)CC(=O)O + [H]	404.6
C-O	CN(C)OC(=O)C[C]=O + [OH]	459.3
O-H	CN(C)OC(=O)CC([O])=O + [H]	461.3

### Cc1ccc(C2C(=O)NC2C=O)cc1

bond	radicals formed	bond dissociation enthalpy (kJ/mol)
C-C	Cc1ccc(C2[CH]NC2=O)cc1 + [CH]=O	340.1
C-H	Cc1ccc(C2[C](C=O)NC2=O)cc1 + [H]	348.5
C-H	Cc1ccc([C]2C(=O)NC2C=O)cc1 + [H]	354.4
C-H	[CH2]c1ccc(C2C(=O)NC2C=O)cc1 + [H]	374.9
C-H	Cc1ccc(C2C(=O)NC2[C]=O)cc1 + [H]	377.0
C-C	[CH3] + O=CC1NC(=O)C1c1cc[c]cc1	433.5
C-C	Cc1cc[c]cc1 + O=CC1[CH]C(=O)N1	436.4
N-H	Cc1ccc(C2C(=O)[N]C2C=O)cc1 + [H]	454.0
C-H	Cc1c[c]c(C2C(=O)NC2C=O)cc1 + [H]	469.9
C-H	Cc1[c]cc(C2C(=O)NC2C=O)cc1 + [H]	471.1

### c1cc2c(c(Nc3csnn3)c1)CCCC2

bond	radicals formed	bond dissociation enthalpy (kJ/mol)
N-H	c1cc2c(c([N]c3csnn3)c1)CCCC2 + [H]	355.3
C-H	[CH]1CCCc2cccc(Nc3csnn3)c21 + [H]	357.9
C-H	[CH]1CCCc2c1cccc2Nc1csnn1 + [H]	361.5
C-N	[c]1cccc2c1CCCC2 + [NH]c1csnn1	373.7
C-N	[NH]c1cccc2c1CCCC2 + [c]1csnn1	387.4
C-H	[CH]1CCc2cccc(Nc3csnn3)c2C1 + [H]	413.6
C-H	[CH]1CCc2c(cccc2Nc2csnn2)C1 + [H]	415.3
C-H	[c]1ccc2c(c1Nc1csnn1)CCCC2 + [H]	463.5
C-H	[c]1snnc1Nc1cccc2c1CCCC2 + [H]	466.8
C-H	[c]1cc2c(c(Nc3csnn3)c1)CCCC2 + [H]	471.0
C-H	[c]1ccc(Nc2csnn2)c2c1CCCC2 + [H]	473.7

### NC(=O)CC=CCCl

bond	radicals formed	bond dissociation enthalpy (kJ/mol)
C-Cl	[CH2]C=CCC(N)=O + [Cl]	292.0
C-C	N[C]=O + [CH2]C=CCCl	304.7
C-H	NC(=O)[CH]C=CCCl + [H]	351.9
C-H	NC(=O)CC=C[CH]Cl + [H]	359.1
C-C	[CH2]C(N)=O + [CH]=CCCl	414.0
C-N	[NH2] + O=[C]CC=CCCl	416.5
C-C	[CH]=CCC(N)=O + [CH2]Cl	420.3
C-H	NC(=O)C[C]=CCCl + [H]	457.7
C-H	NC(=O)CC=[C]CCl + [H]	459.1
N-H	[NH]C(=O)CC=CCCl + [H]	472.6

### COc1ccc(CSC(C)=O)cc1

bond	radicals formed	bond dissociation enthalpy (kJ/mol)
C-O	[CH3] + CC(=O)SCc1ccc([O])cc1	268.0
C-S	[CH2]c1ccc(OC)cc1 + CC(=O)[S]	273.5
C-S	COc1ccc(C[S])cc1 + C[C]=O	318.6
C-C	COc1ccc(CS[C]=O)cc1 + [CH3]	349.6
C-H	COc1ccc([CH]SC(C)=O)cc1 + [H]	355.2
C-H	[CH2]C(=O)SCc1ccc(OC)cc1 + [H]	405.4
C-H	[CH2]Oc1ccc(CSC(C)=O)cc1 + [H]	408.2
C-C	COc1cc[c]cc1 + [CH2]SC(C)=O	410.6
C-O	C[O] + CC(=O)SCc1cc[c]cc1	425.9
C-H	COc1[c]cc(CSC(C)=O)cc1 + [H]	469.8
C-H	COc1c[c]c(CSC(C)=O)cc1 + [H]	470.3